Computed tautomeric equilibria (isolated molecules, 298.15 K, ±0.018 eV):

| tautomer A | tautomer B | ΔH (A to B) (eV) | ΔG (A to B) (eV) | B at equilibrium (%) |
| --- | --- | --- | --- | --- |
| CS(=O)(=O)C=C=[N+]([O-])O | CS(=O)(=O)C=C[N+](=O)[O-] | -1.507 | -1.523 | >99 |
| C=C(O)N=CB(O)O | CC(=O)N=CB(O)O | -0.583 | -0.621 | >99 |
| OCc1nnn[nH]1 | OCc1nn[nH]n1 | -0.014 | -0.002 | 52 |
| OC(Cl)=CF | O=C(Cl)CF | -0.818 | -0.828 | >99 |
| O=C(O)C=C1CCNN1 | O=C(O)CC1=NNCC1 | -0.167 | -0.196 | >99 |
| OC(O)=CC1=NNCC1 | O=C(O)CC1=NNCC1 | -0.489 | -0.533 | >99 |
| O=C(O)C1=CCC(=S)O1 | O=C(O)c1ccc(S)o1 | -0.314 | -0.332 | >99 |
| OC(O)=C1C=CC(=S)O1 | O=C(O)c1ccc(S)o1 | -0.781 | -0.804 | >99 |
| O=C(O)C1C=CC(=S)O1 | O=C(O)c1ccc(S)o1 | -0.223 | -0.253 | >99 |
| C#CCNC(F)=C(O)O | C#CCNC(F)C(=O)O | -1.124 | -1.123 | >99 |
| NCCC(=O)C=C(N)O | NCCC(=O)CC(N)=O | -0.183 | -0.219 | >99 |
| NCCC(O)=CC(N)=O | NCCC(=O)CC(N)=O | -0.026 | 0.005 | 45 |
| N=C(O)CC(=O)CCN | NCCC(=O)CC(N)=O | -0.574 | -0.575 | >99 |
| NCC=C(O)C=C(N)O | NCCC(=O)CC(N)=O | -0.958 | -1.004 | >99 |